**Reaction thermochemistry, calculated (gas phase, 298.15 K, ±2 to 5 kJ/mol)**

reaction: heat of reaction (kJ/mol), ΔG (kJ/mol)
CCc1cc2c(C#N)c(C(N)=O)ccc2cc1C(=O)O + nitric acid (O[N+](=O)[O-]) -> CCc1cc2c(C#N)c(C(N)=O)c([N+](=O)[O-])cc2cc1C(=O)O + water (O): -94, -90
CCc1cc2c(C#N)c(C(N)=O)ccc2cc1C(=O)O + water (O) -> CCc1cc2c(C(N)=O)c(C(N)=O)ccc2cc1C(=O)O: -71, -24
C#CCOC(=O)CC#C + methane (C) -> acetylene (C#C) + C#CCOC(=O)CC: 14, 14
C#CCOC(=O)CC#C + chlorine (ClCl) -> C#CCC(=O)OC(Cl)C#C + hydrogen chloride (Cl): -110, -107
NCc1cc[nH]n1 + nitric acid (O[N+](=O)[O-]) -> NCc1cc([N+](=O)[O-])[nH]n1 + water (O): -113, -107
NCc1cc[nH]n1 + chlorine (ClCl) -> NCc1n[nH]cc1Cl + hydrogen chloride (Cl): -110, -109